# Proton affinities (computed, gas phase, 298.15 K, machine-learned potential, ±1.8 kJ/mol)

## CC(C#N)=CC(F)(F)F

ion formed: atom | proton affinity (kJ/mol)
CC(C#[NH+])=CC(F)(F)F: N | 772.5

## CC(C)=CCO

CC(C)=CC[OH2+]: O | 810.5

## CC(N)=CC(C)(C)C

CC([NH3+])=CC(C)(C)C: N | 898.7

## CC(O)=CC(C)C

CC([OH2+])=CC(C)C: O | 761.7

## CC(O)=CC1CC1

CC([OH2+])=CC1CC1: O | 780.3